Tautomers, calculated (isolated molecules, 298.15 K, ±0.5 kcal/mol):

tautomer A: tautomer B, ΔH (A to B) (kcal/mol), ΔG (A to B) (kcal/mol), B at equilibrium (%)
- CSC1CC(Cc2ccccc2)=C(O)O1: CSC1CC(Cc2ccccc2)C(=O)O1, -23.7, -23.4, >99
- CSC1=C(O)OC(Cc2ccccc2)C1: CSC1CC(Cc2ccccc2)OC1=O, -18.6, -18.4, >99
- CSC1CC(Cl)=C(O)O1: CSC1CC(Cl)C(=O)O1, -22.3, -22.0, >99
- CSC1CC(F)=C(O)O1: CSC1CC(F)C(=O)O1, -27.6, -27.1, >99
- CSC1=C(O)OC(F)C1: CSC1CC(F)OC1=O, -21.2, -20.7, >99
- CSC1=C(O)OC(N(C)C)C1: CSC1CC(N(C)C)OC1=O, -21.6, -21.4, >99
- CSC1=C(O)OC(N)C1: CSC1CC(N)OC1=O, -20.2, -19.6, >99
- CSC1CC(N=C(C)O)=C(O)O1: CSC1CC(NC(C)=O)C(=O)O1, -36.3, -36.6, >99
- C=C(O)NC1=C(O)OC(SC)C1: CSC1CC(NC(C)=O)C(=O)O1, -49.5, -49.6, >99
- CSC1CC(N=C(C)O)C(=O)O1: CSC1CC(NC(C)=O)C(=O)O1, -11.9, -13.0, >99
- C=C(O)NC1CC(SC)OC1=O: CSC1CC(NC(C)=O)C(=O)O1, -25.7, -26.5, >99
- CSC1CC(=O)C(O)O1: CSC1CC(O)C(=O)O1, -15.1, -14.8, >99
- CSC1C=C(O)C(O)O1: CSC1CC(O)C(=O)O1, -21.1, -21.1, >99
- CSC1CC(O)=C(O)O1: CSC1CC(O)C(=O)O1, -27.0, -26.3, >99
- C=C(O)OC1CC(SC)=C(O)O1: CSC1CC(OC(C)=O)OC1=O, -46.4, -46.4, >99
- CSC1=C(O)OC(OC(C)=O)C1: CSC1CC(OC(C)=O)OC1=O, -19.6, -19.2, >99
- C=C(O)OC1CC(SC)C(=O)O1: CSC1CC(OC(C)=O)OC1=O, -25.2, -25.8, >99
- CSC1CC(S(C)(=O)=O)=C(O)O1: CSC1CC(S(C)(=O)=O)C(=O)O1, -14.4, -14.7, >99
- CSC1CC([N+](=O)[O-])=C(O)O1: CSC1CC([N+](=O)[O-])C(=O)O1, -9.6, -10.3, >99
- CSC1CC(=[N+]([O-])O)C(=O)O1: CSC1CC([N+](=O)[O-])C(=O)O1, -4.5, -5.3, >99